Computed positions (Å), displacements from the relaxed shape (Å), forces (eV/Å, ±0.009) and work on the way back, half of force times distance (eV), distorted molecules. Atoms in the order of the SMILES, hydrogens last

C=C(CO/C=C/C=O)C(=O)O

C1: at (-0.266, -1.398, -1.277); moved by (-0.033, 0.060, -0.125); force (0.409, -16.649, 2.825); work (0.683)
C2: at (-0.318, -0.212, -1.282); moved by (-0.007, -0.074, 0.037); force (0.729, 9.234, -3.338); work (0.406)
C3: at (-1.092, 0.562, -0.438); moved by (0.011, -0.224, -0.003); force (-3.059, 8.538, 1.945); work (0.976)
O4: at (-1.692, 0.080, 0.717); moved by (-0.022, -0.040, 0.031); force (-0.719, -1.009, 0.780); work (-0.040)
C5: at (-0.877, -0.126, 1.830); moved by (-0.005, -0.038, 0.088); force (-1.355, 0.825, -4.864); work (0.226)
C6: at (0.393, 0.049, 1.626); moved by (-0.043, -0.137, -0.244); force (1.958, -0.555, 8.142); work (0.997)
C7: at (1.050, -0.105, 3.328); moved by (-0.029, 0.026, 0.189); force (2.016, 0.146, -7.447); work (0.731)
O8: at (2.233, -0.114, 3.440); moved by (-0.022, -0.161, 0.067); force (0.697, 0.725, 1.090); work (0.030)
C9: at (0.307, 0.524, -2.446); moved by (-0.068, -0.034, -0.015); force (-0.495, -3.944, 2.688); work (-0.064)
O10: at (0.229, 1.666, -2.619); moved by (-0.097, -0.088, -0.030); force (0.060, 4.122, -1.310); work (0.165)
O11: at (0.935, -0.399, -3.143); moved by (-0.122, -0.141, 0.110); force (3.329, 3.461, -5.767); work (0.764)
H12: at (0.352, -2.213, -1.863); moved by (0.005, -0.149, -0.033); force (-1.369, 2.416, 0.850); work (0.197)
H13: at (-0.825, -1.974, -0.370); moved by (-0.081, -0.032, -0.037); force (1.149, 1.371, -2.127); work (0.029)
H14: at (-0.344, 1.603, -0.146); moved by (0.144, -0.022, -0.038); force (-2.187, -2.712, -0.677); work (0.115)
H15: at (-2.088, 1.149, -0.974); moved by (-0.142, -0.045, 0.015); force (3.000, -1.751, 0.930); work (0.167)
H16: at (-1.481, -0.490, 2.603); moved by (-0.056, 0.047, 0.047); force (-0.168, -0.537, 1.301); work (-0.023)
H17: at (1.056, 0.700, 1.200); moved by (0.010, 0.092, 0.114); force (1.082, 0.922, -2.061); work (0.070)
H18: at (0.399, -0.584, 3.908); moved by (-0.016, -0.016, 0.000); force (-2.974, -1.429, 3.288); work (-0.035)
H19: at (1.432, 0.297, -4.029); moved by (-0.027, -0.013, -0.108); force (-2.106, -3.172, 3.755); work (0.154)

Sum of the work: 5.547 eV. Energy above the relaxed shape: 6.443 eV

C=C(/C=C/CC(=O)O)c1ccc(Cl)cc1

C1: at (-1.770, 1.362, -2.124); moved by (-0.012, -0.021, -0.123); force (4.449, 3.060, 1.264); work (0.137)
C2: at (-0.911, 0.773, -1.261); moved by (-0.002, -0.005, -0.108); force (-1.034, -0.337, -1.097); work (-0.061)
C3: at (0.305, 1.435, -0.849); moved by (-0.054, 0.011, -0.040); force (1.658, 1.111, -0.105); work (0.037)
C4: at (1.312, 0.817, -0.203); moved by (-0.058, -0.035, -0.059); force (2.127, 0.132, 0.661); work (0.083)
C5: at (2.661, 1.585, 0.173); moved by (0.018, 0.023, -0.001); force (-2.286, -1.074, -1.450); work (0.032)
C6: at (2.884, 1.618, 1.614); moved by (-0.052, 0.058, -0.038); force (-1.271, -4.810, 8.785); work (0.273)
O7: at (2.409, 0.958, 2.745); moved by (0.119, -0.045, 0.246); force (0.191, 2.428, -6.589); work (0.854)
O8: at (3.944, 2.245, 1.968); moved by (-0.106, -0.024, 0.037); force (3.083, 2.722, -0.114); work (0.198)
C9: at (-1.249, -0.572, -0.741); moved by (0.008, -0.034, -0.177); force (1.704, 2.875, 6.219); work (0.592)
C10: at (-1.141, -0.614, 0.910); moved by (0.029, 0.147, 0.096); force (-2.944, -11.032, -9.189); work (1.295)
C11: at (-1.481, -1.937, 1.336); moved by (0.068, 0.042, -0.028); force (0.468, 3.468, 3.613); work (-0.038)
C12: at (-2.018, -2.973, 0.603); moved by (-0.007, 0.014, 0.074); force (0.383, 0.243, -0.222); work (0.008)
Cl13: at (-2.499, -4.455, 1.157); moved by (-0.016, 0.054, -0.052); force (-0.505, -2.067, 2.229); work (0.110)
C14: at (-2.170, -2.888, -0.684); moved by (-0.072, -0.091, 0.158); force (1.614, 1.122, -8.711); work (0.797)
C15: at (-1.602, -1.636, -1.431); moved by (0.118, -0.063, -0.052); force (-2.546, -3.045, 0.763); work (0.074)
H16: at (-2.671, 0.995, -2.290); moved by (0.039, 0.056, -0.035); force (-3.842, -1.732, -1.079); work (0.105)
H17: at (-1.523, 2.402, -2.452); moved by (-0.012, 0.064, -0.007); force (-0.403, -1.075, 0.090); work (0.032)
H18: at (0.512, 2.526, -1.155); moved by (0.045, 0.077, -0.004); force (-0.740, -1.733, 0.428); work (0.084)
H19: at (1.337, -0.257, 0.107); moved by (0.052, -0.089, -0.096); force (-0.421, 1.123, -0.373); work (0.043)
H20: at (3.570, 1.126, -0.318); moved by (0.073, 0.040, -0.003); force (-1.018, 0.546, 0.556); work (0.027)
H21: at (2.552, 2.635, -0.124); moved by (-0.075, 0.039, 0.047); force (0.264, -0.196, -0.249); work (0.020)
H22: at (4.134, 2.198, 2.945); moved by (-0.042, -0.014, 0.059); force (-0.979, -0.404, -1.450); work (0.019)
H23: at (-1.017, 0.149, 1.429); moved by (-0.206, 0.125, -0.034); force (1.490, 6.484, 4.635); work (-0.173)
H24: at (-1.525, -2.161, 2.430); moved by (-0.036, -0.015, 0.001); force (0.352, 0.512, -0.781); work (0.011)
H25: at (-2.395, -3.829, -1.427); moved by (0.055, -0.233, 0.050); force (0.196, 2.551, 2.283); work (0.235)
H26: at (-1.708, -1.429, -2.491); moved by (0.064, -0.010, -0.042); force (0.011, -0.872, -0.119); work (-0.007)

Sum of the work: 4.786 eV. Energy above the relaxed shape: 5.159 eV

C/C(=C\[S@@](C)=O)[S@](C)=O

C1: at (1.271, -1.304, -0.009); moved by (-0.026, -0.022, -0.056); force (0.634, 1.064, 1.660); work (0.066)
C2: at (0.391, -0.143, 0.371); moved by (-0.002, -0.024, 0.059); force (-2.720, 2.019, -2.421); work (0.093)
C3: at (-0.659, 0.398, -0.404); moved by (-0.032, 0.034, -0.011); force (1.885, -1.165, 2.181); work (0.062)
S4: at (-1.360, -0.321, -1.861); moved by (-0.060, -0.015, 0.027); force (1.224, 0.292, -0.694); work (0.048)
C5: at (-1.199, 1.222, -2.831); moved by (-0.033, -0.003, -0.007); force (0.503, -0.352, 0.428); work (0.009)
O6: at (-0.373, -1.252, -2.490); moved by (-0.022, 0.009, 0.012); force (-0.595, 0.099, 0.278); work (-0.009)
S7: at (0.783, 0.861, 1.854); moved by (-0.003, 0.008, 0.076); force (2.553, -1.435, -2.219); work (0.094)
C8: at (0.356, -0.388, 2.951); moved by (-0.014, 0.036, -0.026); force (0.284, -2.323, 2.284); work (0.073)
O9: at (-0.152, 1.940, 1.941); moved by (0.092, 0.033, 0.024); force (-1.946, 1.746, 0.335); work (0.057)
H10: at (0.926, -2.117, 0.660); moved by (-0.077, 0.018, -0.001); force (0.648, -0.043, -0.582); work (0.025)
H11: at (1.178, -1.538, -1.066); moved by (-0.069, 0.039, -0.071); force (0.098, -0.107, 0.234); work (0.014)
H12: at (2.312, -0.943, 0.295); moved by (-0.013, 0.081, -0.013); force (-1.066, -1.025, -0.550); work (0.031)
H13: at (-1.250, 1.250, -0.043); moved by (-0.078, 0.029, -0.040); force (0.401, -0.243, 0.071); work (0.021)
H14: at (-1.766, 1.984, -2.323); moved by (-0.011, -0.017, 0.017); force (-0.355, 0.333, -0.008); work (0.001)
H15: at (-1.603, 0.985, -3.808); moved by (-0.042, -0.028, 0.006); force (0.036, 0.149, -0.139); work (0.003)
H16: at (-0.133, 1.524, -2.859); moved by (-0.017, 0.020, 0.022); force (-0.624, -0.424, -0.085); work (0.000)
H17: at (1.055, -1.307, 2.872); moved by (0.036, -0.021, 0.031); force (-1.091, 1.483, -0.265); work (0.039)
H18: at (0.574, 0.015, 3.969); moved by (0.041, 0.001, 0.010); force (-0.486, -0.266, -0.646); work (0.013)
H19: at (-0.705, -0.690, 2.844); moved by (-0.028, -0.003, 0.000); force (0.616, 0.201, 0.140); work (0.009)

Sum of the work: 0.650 eV. Energy above the relaxed shape: 0.661 eV

C#CCCSCc1ccc([N+](=O)[O-])cc1

C1: at (3.713, -0.473, 2.734); moved by (0.132, 0.065, 0.139); force (-11.306, 13.427, -4.461); work (0.620)
C2: at (2.794, 0.425, 2.286); moved by (0.029, 0.108, -0.073); force (19.805, -18.896, 6.954); work (0.987)
C3: at (1.910, 1.168, 2.105); moved by (0.127, -0.178, 0.083); force (-17.940, 17.297, -3.046); work (2.805)
C4: at (1.679, 1.573, 0.569); moved by (-0.007, 0.030, 0.060); force (1.739, -1.495, -0.711); work (0.050)
S5: at (0.520, 2.736, -0.053); moved by (0.044, -0.052, -0.076); force (-0.503, 1.029, 0.397); work (0.053)
C6: at (-0.992, 1.864, 0.390); moved by (0.079, -0.056, -0.028); force (-3.129, 1.963, -1.869); work (0.152)
C7: at (-1.229, 0.529, -0.372); moved by (-0.024, -0.082, -0.071); force (-0.460, 17.798, -9.452); work (0.389)
C8: at (-1.190, -0.483, 0.168); moved by (-0.061, 0.108, -0.231); force (2.145, -18.466, 15.693); work (2.875)
C9: at (-1.262, -1.794, -0.254); moved by (-0.042, 0.016, 0.011); force (0.004, -4.359, -5.219); work (0.064)
C10: at (-1.387, -1.921, -1.734); moved by (0.002, -0.122, -0.097); force (-1.141, -0.118, 5.379); work (0.255)
N11: at (-1.616, -3.273, -2.448); moved by (-0.135, -0.194, -0.098); force (2.926, 7.858, 1.769); work (1.046)
O12: at (-1.460, -4.170, -1.631); moved by (-0.059, -0.066, 0.057); force (-0.793, -2.075, -2.931); work (-0.008)
O13: at (-1.517, -2.840, -3.655); moved by (0.113, 0.203, -0.093); force (-0.865, -5.746, 0.173); work (0.640)
C14: at (-1.476, -0.720, -2.386); moved by (-0.006, -0.100, -0.020); force (-0.776, 0.657, -6.430); work (-0.034)
C15: at (-1.430, 0.512, -1.832); moved by (-0.058, -0.071, -0.144); force (0.702, 0.439, 3.258); work (0.271)
H16: at (4.221, -1.222, 2.867); moved by (-0.079, 0.065, 0.051); force (5.305, -7.428, 1.274); work (0.418)
H17: at (0.667, 1.116, 2.528); moved by (-0.145, 0.061, 0.104); force (3.465, -0.751, -0.623); work (0.307)
H18: at (2.086, 2.357, 2.491); moved by (0.034, 0.067, -0.004); force (-0.100, -2.720, -0.335); work (0.092)
H19: at (1.410, 0.708, -0.038); moved by (-0.047, 0.109, -0.050); force (0.406, -0.628, 0.421); work (0.054)
H20: at (2.698, 1.861, 0.224); moved by (0.061, -0.038, 0.107); force (-0.772, 0.080, -0.027); work (0.027)
H21: at (-1.048, 1.878, 1.492); moved by (0.112, 0.097, -0.003); force (-0.277, -0.758, -0.600); work (0.051)
H22: at (-1.935, 2.610, 0.001); moved by (-0.084, -0.006, -0.109); force (2.659, -1.732, 1.144); work (0.169)
H23: at (-0.934, -0.673, 1.488); moved by (0.065, -0.092, 0.014); force (-0.779, 1.474, -3.560); work (0.118)
H24: at (-1.095, -2.849, 0.236); moved by (0.063, -0.100, -0.025); force (-0.499, 2.805, -0.194); work (0.154)
H25: at (-1.600, -0.760, -3.627); moved by (0.002, -0.099, -0.192); force (0.275, 0.235, 3.694); work (0.366)
H26: at (-1.460, 1.463, -2.315); moved by (-0.048, -0.051, -0.078); force (-0.091, 0.107, -0.699); work (-0.027)

Sum of the work: 11.893 eV. Energy above the relaxed shape: 11.578 eV

O=C(CB(O)O)NCOC(F)(F)F

O1: at (-0.227, -0.713, 1.703); moved by (0.000, 0.000, 0.000); force (0.828, -1.272, 1.463); work (0.000)
C2: at (0.130, 0.183, 0.952); moved by (0.000, 0.000, 0.000); force (0.921, -2.329, 2.758); work (0.000)
C3: at (1.518, 0.755, 0.980); moved by (0.000, 0.000, 0.000); force (-0.212, 0.209, -0.277); work (0.000)
B4: at (2.641, -0.348, 1.207); moved by (0.000, 0.000, 0.000); force (-0.020, -0.131, 0.025); work (0.000)
O5: at (3.898, -0.051, 0.778); moved by (0.000, 0.000, 0.000); force (-0.029, 0.025, 0.000); work (0.000)
O6: at (2.384, -1.519, 1.829); moved by (0.000, 0.000, 0.000); force (0.082, 0.055, -0.039); work (0.000)
N7: at (-0.807, 0.610, 0.186); moved by (-0.072, -0.132, 0.132); force (3.570, 8.741, -7.715); work (1.215)
C8: at (-2.039, 0.213, -0.142); moved by (0.000, 0.000, 0.000); force (-2.770, -2.232, 1.149); work (0.000)
O9: at (-2.071, -0.817, -1.150); moved by (0.000, 0.000, 0.000); force (0.026, -0.053, -0.281); work (0.000)
C10: at (-2.271, -0.378, -2.397); moved by (0.000, 0.000, 0.000); force (0.016, -0.024, 0.050); work (0.000)
F11: at (-1.389, 0.576, -2.752); moved by (0.000, 0.000, 0.000); force (0.017, 0.020, 0.006); work (0.000)
F12: at (-2.148, -1.388, -3.230); moved by (0.000, 0.000, 0.000); force (-0.005, -0.016, -0.035); work (0.000)
F13: at (-3.483, 0.164, -2.561); moved by (0.000, 0.000, 0.000); force (-0.013, 0.008, -0.003); work (0.000)
H14: at (1.561, 1.420, 1.848); moved by (0.000, 0.000, 0.000); force (-0.036, -0.012, -0.019); work (0.000)
H15: at (1.730, 1.369, 0.106); moved by (0.000, 0.000, 0.000); force (0.014, 0.014, -0.018); work (0.000)
H16: at (4.514, -0.757, 0.985); moved by (0.000, 0.000, 0.000); force (-0.007, 0.004, 0.008); work (0.000)
H17: at (1.441, -1.574, 2.048); moved by (0.000, 0.000, 0.000); force (-0.117, 0.018, 0.006); work (0.000)
H18: at (-0.373, 1.401, -0.611); moved by (0.000, 0.000, 0.000); force (-1.637, -2.854, 2.999); work (0.000)
H19: at (-2.350, -0.282, 0.769); moved by (0.000, 0.000, 0.000); force (-0.904, -0.333, -0.079); work (0.000)
H20: at (-2.732, 1.002, -0.417); moved by (0.000, 0.000, 0.000); force (0.275, 0.163, 0.003); work (0.000)

Sum of the work: 1.215 eV. Energy above the relaxed shape: 1.349 eV